# Conformers (computed, isolated molecules, atoms numbered as in the SMILES, hydrogens last, machine-learned potential, ±0.4 kJ/mol)

## C=C[C@@H](CN)N/C=C\S(C)(=O)=O

conformer	shape	ΔE (kJ/mol)
1	C1-C2-C3-C4 -116°; C2-C3-C4-N5 66°; C3-C4-N5-H19 69°; C2-C3-N6-C7 80°; C3-N6-C7-C8 -162°; hydrogen bond N6-H···O11 1.96 Å	0.0
2	C1-C2-C3-C4 109°; C2-C3-C4-N5 -180°; C3-C4-N5-H19 168°; C2-C3-N6-C7 145°; C3-N6-C7-C8 166°; hydrogen bond N6-H···O11 1.97 Å	2.7
3	C1-C2-C3-C4 116°; C2-C3-C4-N5 -173°; C3-C4-N5-H19 -180°; C2-C3-N6-C7 80°; C3-N6-C7-C8 -164°; hydrogen bond N6-H···O11 1.96 Å	4.4
4	C1-C2-C3-C4 112°; C2-C3-C4-N5 -66°; C3-C4-N5-H19 -64°; C2-C3-N6-C7 55°; C3-N6-C7-C8 164°; hydrogen bond N6-H···O11 1.97 Å	4.6
5	C1-C2-C3-C4 -131°; C2-C3-C4-N5 -175°; C3-C4-N5-H19 65°; C2-C3-N6-C7 -67°; C3-N6-C7-C8 168°; hydrogen bond N6-H···O12 1.97 Å	7.5

## C=C[C@@H](CN)N/C=C/SC

conformer	shape	ΔE (kJ/mol)
1	C1-C2-C3-C4 -113°; C2-C3-C4-N5 178°; C3-C4-N5-H17 70°; C2-C3-N6-C7 81°; C3-N6-C7-C8 -17°; hydrogen bond N6-H···N5 2.27 Å	0.0
2	C1-C2-C3-C4 -115°; C2-C3-C4-N5 68°; C3-C4-N5-H17 170°; C2-C3-N6-C7 67°; C3-N6-C7-C8 -157°	3.7
3	C1-C2-C3-C4 -114°; C2-C3-C4-N5 68°; C3-C4-N5-H17 172°; C2-C3-N6-C7 67°; C3-N6-C7-C8 -160°	4.1
4	C1-C2-C3-C4 109°; C2-C3-C4-N5 65°; C3-C4-N5-H17 164°; C2-C3-N6-C7 65°; C3-N6-C7-C8 12°	4.2
5	C1-C2-C3-C4 24°; C2-C3-C4-N5 67°; C3-C4-N5-H17 169°; C2-C3-N6-C7 69°; C3-N6-C7-C8 10°	4.9

## C=C[C@@H](CN)N/C=C\SC

conformer	shape	ΔE (kJ/mol)
1	C1-C2-C3-C4 -122°; C2-C3-C4-N5 -169°; C3-C4-N5-H17 -58°; C2-C3-N6-C7 78°; C3-N6-C7-C8 -153°	0.0
2	C1-C2-C3-C4 115°; C2-C3-C4-N5 176°; C3-C4-N5-H17 -167°; C2-C3-N6-C7 64°; C3-N6-C7-C8 155°	0.4
3	C1-C2-C3-C4 118°; C2-C3-C4-N5 -176°; C3-C4-N5-H17 -48°; C2-C3-N6-C7 70°; C3-N6-C7-C8 -153°	5.0
4	C1-C2-C3-C4 111°; C2-C3-C4-N5 -63°; C3-C4-N5-H17 -178°; C2-C3-N6-C7 67°; C3-N6-C7-C8 -154°	6.1
5	C1-C2-C3-C4 113°; C2-C3-C4-N5 -61°; C3-C4-N5-H17 -64°; C2-C3-N6-C7 65°; C3-N6-C7-C8 -150°	6.9